**Enthalpies of isomers, computed (gas phase, 298.15 K)**

C9H11N3 (±2 kJ/mol):

isomer,ΔH relative to the lowest isomer listed (kJ/mol)
NCc1cccc2cc(N)[nH]c12,0
CN(C)c1ncccc1CC#N,95
NCc1cc2cccc(N)c2[nH]1,4
CC(C)(C)c1nccc(C#N)n1,54
CC(C)c1nccc(CC#N)n1,37

C12H16N6O (±1.2 kJ/mol):

isomer,ΔH relative to the lowest isomer listed (kJ/mol)
C(=N/c1n[nH]cc1OCN1CCCC1)/c1ncc[nH]1,8
C(=N\c1n[nH]cc1OCN1CCCC1)/c1ncc[nH]1,0

C8H10F2O (±0.9 kJ/mol):

isomer,ΔH relative to the lowest isomer listed (kJ/mol)
FC(F)C1=CCC[C@H]1[C@@H]1CO1,1
FC(F)C1=CCC[C@H]1[C@H]1CO1,0

C5H7F2NO4S (±1 kJ/mol):

isomer,ΔH relative to the lowest isomer listed (kJ/mol)
CS(=O)(=O)/C=N\OC(=O)CC(F)F,9
CS(=O)(=O)/C=N/OC(=O)CC(F)F,0

C6H7BN4O4 (±3 kJ/mol):

isomer,ΔH relative to the lowest isomer listed (kJ/mol)
OB(O)c1ncc(COc2cnno2)[nH]1,176
COC(=O)OB(O)Cc1nc(C#N)n[nH]1,0

C9H13NO2 (±2 kJ/mol):

isomer,ΔH relative to the lowest isomer listed (kJ/mol)
C#CC1CCN(OC(C)=O)CC1,289
C=CC[C@H]1CC[C@H](C(N)=O)C1=O,0
CC#CN[C@H](C(=O)O)C1CCC1,229
C#C[C@H]1CCC[C@H](NC(C)=O)O1,152
C#CN1CCC(C(=O)OC)CC1,199
C#CN1CCC(OC(C)=O)CC1,175
C#C[C@H]1CCC[C@@H](OC(C)=O)N1,132
OCCCOCc1ccncc1,96
CC#C[C@H](NC1CCC1)C(=O)O,223
C#C[C@H]1CCC[C@@H](C(=O)OC)N1,177
C#CC1CCN(C(=O)OC)CC1,139
C=C[C@H]1CC[C@H](NC(C)=O)C1=O,22